# Calculated electron affinities of radicals (gas phase, 298.15 K, from a machine-learned potential, ±2 kJ/mol)

| radical | anion | electron affinity (kJ/mol) |
| --- | --- | --- |
| C=Cc1cocc1C[NH] | C=Cc1cocc1C[NH-] | 108.6 |
| C=Cc1cocc1[NH] | C=Cc1cocc1[NH-] | 131.5 |
| C=Cc1cocc1[S] | C=Cc1cocc1[S-] | 219.5 |
| [CH2]C(=O)c1ccoc1 | [CH2-]C(=O)c1ccoc1 | 195.1 |
| [CH2]C(=O)c1cocc1C | [CH2-]C(=O)c1cocc1C | 192.0 |
| CC(=O)c1cocc1[S] | CC(=O)c1cocc1[S-] | 249.1 |
| CC(C)c1cocc1[O] | CC(C)c1cocc1[O-] | 176.1 |